# Computed conformers (gas phase, atoms numbered as in the SMILES, hydrogens last, ±0.1 kcal/mol)

## C[S@@](=O)C(=S)Cc1ccc(F)cc1

conformer,shape,relative energy (kcal/mol)
1,C1-S2-C4-S5 76°; S2-C4-C6-C7 83°; C4-C6-C7-C8 -102°,0.00
2,C1-S2-C4-S5 64°; S2-C4-C6-C7 -82°; C4-C6-C7-C8 96°,0.68

## C[S@@](=O)CC(=S)B(O)O

conformer,shape,relative energy (kcal/mol)
1,C1-S2-C4-C5 -47°; S2-C4-C5-S6 108°; C4-C5-B7-O8 -154°; C5-B7-O8-H15 -6°; C5-B7-O9-H16 8°; hydrogen bond O9-H···O3 1.73 Å,0.00
2,C1-S2-C4-C5 -173°; S2-C4-C5-S6 -87°; C4-C5-B7-O8 133°; C5-B7-O8-H15 179°; C5-B7-O9-H16 -3°; hydrogen bond O9-H···O3 1.76 Å,1.25
3,C1-S2-C4-C5 -77°; S2-C4-C5-S6 104°; C4-C5-B7-O8 157°; C5-B7-O8-H15 0°; C5-B7-O9-H16 180°,2.50
4,C1-S2-C4-C5 80°; S2-C4-C5-S6 -104°; C4-C5-B7-O8 5°; C5-B7-O8-H15 -180°; C5-B7-O9-H16 -1°,3.42
5,C1-S2-C4-C5 -62°; S2-C4-C5-S6 124°; C4-C5-B7-O8 -58°; C5-B7-O8-H15 178°; C5-B7-O9-H16 -178°,6.98

## C[S@@](=O)CC(=S)C(=O)O

conformer,shape,relative energy (kcal/mol)
1,C1-S2-C4-C5 -66°; S2-C4-C5-S6 92°; C4-C5-C7-O8 -118°; C5-C7-O9-H15 0°; hydrogen bond O9-H···O3 1.66 Å,0.00
2,C1-S2-C4-C5 -165°; S2-C4-C5-S6 -79°; C4-C5-C7-O8 120°; C5-C7-O9-H15 -3°; hydrogen bond O9-H···O3 1.70 Å,0.87
3,C1-S2-C4-C5 -68°; S2-C4-C5-S6 107°; C4-C5-C7-O8 -39°; C5-C7-O9-H15 -179°,1.70
4,C1-S2-C4-C5 70°; S2-C4-C5-S6 -104°; C4-C5-C7-O8 1°; C5-C7-O9-H15 0°,1.85
5,C1-S2-C4-C5 -95°; S2-C4-C5-S6 -111°; C4-C5-C7-O8 89°; C5-C7-O9-H15 12°; hydrogen bond O9-H···O3 1.76 Å,1.91